**Electron affinities of radicals (calculated, isolated molecules, 298.15 K, from a machine-learned potential, ±0.03 eV)**

radical                                    anion                                       electron affinity (eV)
CC(c1nnc([NH])c(C(=O)CP(C)CNN)n1)N1CCCNC1  CC(c1nnc([NH-])c(C(=O)CP(C)CNN)n1)N1CCCNC1  3.197
CC(c1nnc(N)c(C(=O)[CH]P(C)CNN)n1)N1CCCNC1  CC(c1nnc(N)c(C(=O)[CH-]P(C)CNN)n1)N1CCCNC1  2.718
CC(c1nnc(N)c(C(=O)CP(C)CN[NH])n1)N1CCCNC1  CC(c1nnc(N)c(C(=O)CP(C)CN[NH-])n1)N1CCCNC1  1.782
CC(c1nnc(N)c(C(=O)CP(C)CNN)n1)N1CCC[N]C1   CC(c1nnc(N)c(C(=O)CP(C)CNN)n1)N1CCC[N-]C1   1.676